## Interaction energies of CC[C@@H]1CCO1 and c1ccncc1 (pyridine), O···C, computed (isolated molecules, molecules kept rigid in the shapes that they have in contact, zero with the same shapes far apart, machine-learned potential, ±0.4 kJ/mol)

distance (Å),interaction energy (kJ/mol)
2.90,-10
3.10,-19
3.30,-21
3.50,-20
3.70,-17
4.00,-13
4.30,-10
4.80,-6
5.30,-4
6.30,-2
7.30,-1
9.30,0